Heats of reaction (computed, gas phase, 298.15 K, ±0.6 kcal/mol)

| reaction | ΔH (kcal/mol) | ΔG (kcal/mol) |
| --- | --- | --- |
| CC(=O)NC(=O)C1CC1 + O -> CC(N)=O + O=C(O)C1CC1 | -1.7 | -4.4 |
| CC(=O)NC(=O)C1CC1 + ClCl -> O=C(CCl)NC(=O)C1CC1 + Cl | -24.1 | -23.6 |
| CC(=O)OC(=O)C1CC1 + ClCl -> O=C(CCl)OC(=O)C1CC1 + Cl | -22.4 | -21.6 |
| CC(=O)OC(=O)C1CC1 + C -> CC + O=COC(=O)C1CC1 | 7.4 | 6.5 |
| CC(C)(C)C(=O)C1CC1 + CO -> COC(O)(C1CC1)C(C)(C)C | -4.8 | 9.2 |
| CC(C)(C)C(=O)C1CC1 + ClCl -> CC(C)(CCl)C(=O)C1CC1 + Cl | -28.4 | -27.8 |
| CC(C)C(=O)C1CC1 + C -> CC + CCC(=O)C1CC1 | 3.4 | 2.3 |
| CC(C)C(=O)C1CC1 + [H][H] -> CCCC(=O)C(C)C | -33.6 | -25.9 |
| CN(C)C(=O)C1CC1 + [H][H] -> CCCC(=O)N(C)C | -34.9 | -26.8 |
| CN(C)C(=O)C1CC1 + [H][H] -> CC(C)C(=O)N(C)C | -35.3 | -27.3 |
| CP(C)C(=O)C1CC1 + [H][H] -> CCCC(=O)P(C)C | -33.6 | -25.7 |
| CP(C)C(=O)C1CC1 + ClCl -> CP(C)C(=O)C1CC1Cl + Cl | -27.8 | -27.1 |